Tautomeric equilibria (calculated, gas phase, 298.15 K, ±2 kJ/mol):

| tautomer A | tautomer B | ΔH (A to B) (kJ/mol) | ΔG (A to B) (kJ/mol) |
| --- | --- | --- | --- |
| O=C(O)C(O)Cc1ccco1 | O=C(Cc1ccco1)C(O)O | 61 | 59 |
| O=C(O)C(O)Cc1ccco1 | OC(=Cc1ccco1)C(O)O | 81 | 81 |
| O=C(O)C(O)Cc1ccco1 | OC(O)=C(O)Cc1ccco1 | 101 | 98 |
| O=C(O)CC(O)CS | OC(O)=CC(O)CS | 88 | 89 |